Computed forces (±0.009 eV/Å), one bond to hydrogen stretched or pressed. Atoms in the order of the SMILES, hydrogens last

molecule	bond	relaxed length (Å)	length (Å)	force on H, away from its neighbour (eV/Å)	energy above the relaxed shape (eV)
COCCOCC(C)(C)C	C8–H20	1.091	1.417	-4.409	0.972
COc1ccc(/C=C\C=C\[S@](C)=O)cc1	C7–H21	1.084	1.192	-2.706	0.161
C=C/C=N\C(=O)O	C1–H9	1.079	0.993	3.940	0.156
CC(=O)C[C@H]1N[C@H]1c1cccs1	C4–H16	1.091	1.309	-3.958	0.530
C#CC[C@H](CN)N=O	C3–H10	1.088	1.001	3.793	0.153
CSC1=C[C@H]1C1CCC1	C8–H19	1.089	1.307	-3.925	0.529
CP(C)(=O)/C=C/CCl	C1–H11	1.089	1.307	-4.020	0.538